Bonds broken and formed, calculated (gas phase, 298.15 K, bond dissociation enthalpies in kJ/mol, machine-learned potential, ±1.9 kJ/mol)

CC(C)C=CN(C)C + ClCl → CCl + CC(Cl)C=CN(C)C; broken C-C in CC(C)C=CN(C)C 304.4, Cl-Cl in ClCl 242.0; formed C-Cl in CCl 349.7, C-Cl in CC(Cl)C=CN(C)C 294.6; ΔH 546.4 - 644.3 = -97.9 kJ/mol

CC(C)C=CS + CCl → C + CC(C)(Cl)C=CS; broken H-C in CC(C)C=CS 339.4, C-Cl in CCl 349.7; formed H-C in C 438.0, C-Cl in CC(C)(Cl)C=CS 284.1; ΔH 689.1 - 722.1 = -33.0 kJ/mol

CC=CCC(C)=O + O → CC=CCO + CC=O; broken C-C in CC=CCC(C)=O 286.0, O-H in O 496.4; formed C-O in CC=CCO 332.0, C-H in CC=O 372.9; ΔH 782.4 - 704.9 = 77.5 kJ/mol

CC=COO + N → CN + C=COO; broken C-C in CC=COO 431.5, N-H in N 448.6; formed C-N in CN 352.4, C-H in C=COO 478.0; ΔH 880.1 - 830.4 = 49.7 kJ/mol